## Acidities (computed, gas phase, 298.15 K, ±2 kJ/mol)

### CC(=O)C=CCC(C)C

| ion formed | atom | deprotonation enthalpy (kJ/mol) |
| --- | --- | --- |
| [CH2-]C(=O)C=CCC(C)C | C | 1525.8 |

### CC(=O)C=CCC(F)(F)F

| ion formed | atom | deprotonation enthalpy (kJ/mol) |
| --- | --- | --- |
| [CH2-]C(=O)C=CCC(F)(F)F | C | 1490.2 |

### CC(=O)C=CCC(N)=O

| ion formed | atom | deprotonation enthalpy (kJ/mol) |
| --- | --- | --- |
| CC(=O)C=C[CH-]C(N)=O | C | 1424.8 |
| [CH2-]C(=O)C=CCC(N)=O | C | 1458.6 |
| CC(=O)C=CCC([NH-])=O | N | 1472.2 |

### CC(=O)C=CCC1CCC1

| ion formed | atom | deprotonation enthalpy (kJ/mol) |
| --- | --- | --- |
| [CH2-]C(=O)C=CCC1CCC1 | C | 1523.2 |

### CC(=O)C=CCCC(=O)O

| ion formed | atom | deprotonation enthalpy (kJ/mol) |
| --- | --- | --- |
| CC(=O)C=CCCC(=O)[O-] | O | 1408.7 |
| CC(=O)C=CC[CH-]C(=O)O | C | 1496.6 |
| [CH2-]C(=O)C=CCCC(=O)O | C | 1512.2 |

### CC(=O)C=CCCc1ccccc1

| ion formed | atom | deprotonation enthalpy (kJ/mol) |
| --- | --- | --- |
| [CH2-]C(=O)C=CCCc1ccccc1 | C | 1509.6 |